Conformers of NC(=O)[C@H]1C(=O)OC[C@H]1O, calculated (gas phase, atoms numbered as in the SMILES, hydrogens last, from a machine-learned potential, ±0.004 eV)

conformer,shape,energy above the lowest (eV)
1,H11-N1-C2-O3 166°; N1-C2-C4-C5 38°; C8-C9-O10-H17 170°; hydrogen bond N1-H···O6 2.02 Å; hydrogen bond O10-H···O3 2.02 Å,0.000
2,H11-N1-C2-O3 6°; N1-C2-C4-C5 58°; C8-C9-O10-H17 79°; hydrogen bond N1-H···O6 2.30 Å; hydrogen bond O10-H···O3 1.85 Å,0.120
3,H11-N1-C2-O3 -168°; N1-C2-C4-C5 3°; C8-C9-O10-H17 53°; hydrogen bond N1-H···O6 2.04 Å,0.274